Conformers (calculated, isolated molecules, atoms numbered as in the SMILES, hydrogens last, machine-learned potential, ±0.1 kcal/mol)

O=C(N[C@H]1CCCN1)c1cn[nH]c1

conformer: shape | energy above the lowest (kcal/mol)
- 1: O1-C2-N3-C4 -7°; C2-N3-C4-C5 81°; O1-C2-C9-C10 -176° | 0.00
- 2: O1-C2-N3-C4 1°; C2-N3-C4-C5 -177°; O1-C2-C9-C10 -179° | 0.40
- 3: O1-C2-N3-C4 -7°; C2-N3-C4-C5 79°; O1-C2-C9-C10 4° | 1.15
- 4: O1-C2-N3-C4 4°; C2-N3-C4-C5 -60°; O1-C2-C9-C10 176° | 2.68

NNc1ccc(CCO)cc1CCC[C@H]1C[C@H]1Sc1ccccc1

- 1: H25-N1-N2-C3 -40°; N1-N2-C3-C4 -18°; C5-C6-C7-C8 112°; C6-C7-C8-O9 -60°; C7-C8-O9-H34 64° | 0.00
- 2: H25-N1-N2-C3 -92°; N1-N2-C3-C4 -20°; C5-C6-C7-C8 84°; C6-C7-C8-O9 62°; C7-C8-O9-H34 -55° | 2.70
- 3: H25-N1-N2-C3 -95°; N1-N2-C3-C4 -18°; C5-C6-C7-C8 96°; C6-C7-C8-O9 -61°; C7-C8-O9-H34 54° | 4.38
- 4: H25-N1-N2-C3 -145°; N1-N2-C3-C4 18°; C5-C6-C7-C8 84°; C6-C7-C8-O9 61°; C7-C8-O9-H34 -57° | 4.70
- 5: H25-N1-N2-C3 -84°; N1-N2-C3-C4 24°; C5-C6-C7-C8 -90°; C6-C7-C8-O9 178°; C7-C8-O9-H34 66° | 4.73

NNc1ccc(CCO)cc1CCC[C@H]1C[C@@H]1Sc1ccccc1

- 1: H25-N1-N2-C3 -79°; N1-N2-C3-C4 12°; C5-C6-C7-C8 -104°; C6-C7-C8-O9 64°; C7-C8-O9-H34 -85° | 0.00
- 2: H25-N1-N2-C3 -79°; N1-N2-C3-C4 19°; C5-C6-C7-C8 -98°; C6-C7-C8-O9 -69°; C7-C8-O9-H34 173° | 3.79
- 3: H25-N1-N2-C3 -35°; N1-N2-C3-C4 -22°; C5-C6-C7-C8 -97°; C6-C7-C8-O9 61°; C7-C8-O9-H34 -56° | 4.00
- 4: H25-N1-N2-C3 -35°; N1-N2-C3-C4 -29°; C5-C6-C7-C8 89°; C6-C7-C8-O9 179°; C7-C8-O9-H34 178° | 4.04
- 5: H25-N1-N2-C3 -82°; N1-N2-C3-C4 18°; C5-C6-C7-C8 -85°; C6-C7-C8-O9 -61°; C7-C8-O9-H34 57° | 4.94

COC(=O)c1ccccc1CO

- 1: C1-O2-C3-O4 1°; O2-C3-C5-C6 20°; C9-C10-C11-O12 105°; C10-C11-O12-H22 74°; hydrogen bond O12-H···O4 1.97 Å | 0.00
- 2: C1-O2-C3-O4 0°; O2-C3-C5-C6 3°; C9-C10-C11-O12 -2°; C10-C11-O12-H22 179° | 2.35
- 3: C1-O2-C3-O4 -1°; O2-C3-C5-C6 154°; C9-C10-C11-O12 -98°; C10-C11-O12-H22 -67° | 2.41

C/N=C(\CCO)C[Si](C)(C)C

- 1: N2-C3-C4-C5 -99°; C3-C4-C5-O6 61°; C4-C5-O6-H19 -60°; N2-C3-C7-Si8 -84°; C3-C7-Si8-C9 -171° | 0.00
- 2: N2-C3-C4-C5 -103°; C3-C4-C5-O6 63°; C4-C5-O6-H19 -68°; N2-C3-C7-Si8 43°; C3-C7-Si8-C9 163° | 0.40
- 3: N2-C3-C4-C5 -93°; C3-C4-C5-O6 -176°; C4-C5-O6-H19 -180°; N2-C3-C7-Si8 -86°; C3-C7-Si8-C9 -52° | 1.00
- 4: N2-C3-C4-C5 -92°; C3-C4-C5-O6 -174°; C4-C5-O6-H19 -65°; N2-C3-C7-Si8 -85°; C3-C7-Si8-C9 -171° | 1.11
- 5: N2-C3-C4-C5 90°; C3-C4-C5-O6 67°; C4-C5-O6-H19 -175°; N2-C3-C7-Si8 88°; C3-C7-Si8-C9 -67° | 1.46

CC[C@]1(C)CN[C@]2(/C=C/c3ccnnc3)C[C@H](C#N)[C@@]12[N+](=O)[O-]

- 1: C1-C2-C3-C4 56°; N6-C7-C8-C9 -18°; C8-C9-C10-C11 169°; C17-C20-N21-O22 70°; hydrogen bond N6-H···O23 2.01 Å | 0.00
- 2: C1-C2-C3-C4 56°; N6-C7-C8-C9 -18°; C8-C9-C10-C11 -167°; C17-C20-N21-O22 -113°; hydrogen bond N6-H···O22 2.01 Å | 0.08
- 3: C1-C2-C3-C4 56°; N6-C7-C8-C9 -18°; C8-C9-C10-C11 14°; C17-C20-N21-O22 -113°; hydrogen bond N6-H···O22 2.01 Å | 0.17
- 4: C1-C2-C3-C4 56°; N6-C7-C8-C9 -148°; C8-C9-C10-C11 -19°; C17-C20-N21-O22 -115°; hydrogen bond N6-H···O22 2.03 Å | 2.29
- 5: C1-C2-C3-C4 56°; N6-C7-C8-C9 -148°; C8-C9-C10-C11 -166°; C17-C20-N21-O22 68°; hydrogen bond N6-H···O23 2.03 Å | 2.35